Reaction enthalpies from bond strengths, calculated (gas phase, 298.15 K, bond dissociation enthalpies in kJ/mol, ±3 kJ/mol)

C=C(C=C[Si](C)(C)C)CN + ammonia (N) → C=C(N)C=C[Si](C)(C)C + methylamine (CN)
Broken: C-C in C=C(C=C[Si](C)(C)C)CN 345.6, N-H in ammonia (N) 448.6
Formed: C-N in C=C(N)C=C[Si](C)(C)C 389.0, C-H in methylamine (CN) 387.8
ΔH = 794.2 - 776.8 = 17.4 kJ/mol

C=C(C=Cc1ccc(C)cc1)c1ccc(N)cc1 + hydrogen peroxide (OO) → Nc1ccc(O)cc1 + C=C(O)C=Cc1ccc(C)cc1
Broken: C-C in C=C(C=Cc1ccc(C)cc1)c1ccc(N)cc1 427.2, O-O in hydrogen peroxide (OO) 209.5
Formed: C-O in Nc1ccc(O)cc1 462.2, C-O in C=C(O)C=Cc1ccc(C)cc1 406.8
ΔH = 636.7 - 869.0 = -232.3 kJ/mol